**Computed bond strengths (gas phase, 298.15 K, ±0.5 kcal/mol)**

C=C(NC(C)=O)n1cnnn1

bond: radicals formed | bond dissociation enthalpy (kcal/mol)
C-N: C=C([NH])n1cnnn1 + C[C]=O (acetyl radical) | 77.9
C-C: C=C(N[C]=O)n1cnnn1 + [CH3] (methyl radical) | 90.0
N-H: C=C([N]C(C)=O)n1cnnn1 + [H] (hydrogen atom) | 93.5
C-H: [CH2]C(=O)NC(=C)n1cnnn1 + [H] (hydrogen atom) | 97.9
C-N: C=[C]NC(C)=O + C1=NN=N[N]1 | 107.4
C-N: C=[C]n1cnnn1 + CC([NH])=O | 110.2
C-H: [CH]=C(NC(C)=O)n1cnnn1 + [H] (hydrogen atom) | 113.5
C-H: C=C(NC(C)=O)n1[c]nnn1 + [H] (hydrogen atom) | 121.0

C=C(NN)N1CC1

N-N: C=C([NH])N1CC1 + [NH2] (amino radical) | 50.8
N-H: C=C([N]N)N1CC1 + [H] (hydrogen atom) | 73.4
C-N: C=[C]N1CC1 + [NH]N | 80.8
N-H: C=C(N[NH])N1CC1 + [H] (hydrogen atom) | 81.0
C-N: C=[C]NN + C1C[N]1 | 91.4
C-H: C=C(NN)N1[CH]C1 + [H] (hydrogen atom) | 105.2
C-H: [CH]=C(NN)N1CC1 + [H] (hydrogen atom) | 114.0

C=C(NO)C1CSCO1

N-O: C=C([NH])C1CSCO1 + [OH] (hydroxyl radical) | 49.7
O-H: C=C(N[O])C1CSCO1 + [H] (hydrogen atom) | 73.3
N-H: C=C([N]O)C1CSCO1 + [H] (hydrogen atom) | 75.2
C-N: C=[C]C1CSCO1 + [NH]O | 84.9
C-H: C=C(NO)[C]1CSCO1 + [H] (hydrogen atom) | 85.0
C-H: C=C(NO)C1CS[CH]O1 + [H] (hydrogen atom) | 91.1
C-H: C=C(NO)C1[CH]SCO1 + [H] (hydrogen atom) | 92.7
C-C: C=[C]NO + [CH]1CSCO1 | 96.7
C-H: [CH]=C(NO)C1CSCO1 + [H] (hydrogen atom) | 114.8

C=C(OC(=O)c1cnccn1)c1cccc2c1C(CC)C2

C-O: C=C([O])c1cccc2c1C(CC)C2 + O=[C]c1cnccn1 | 75.3
C-C: C=C(OC(=O)c1cnccn1)c1cccc2c1[CH]C2 + [CH2]C (ethyl radical) | 82.8
C-H: C=C(OC(=O)c1cnccn1)c1cccc2c1[C](CC)C2 + [H] (hydrogen atom) | 90.3
C-C: [CH2]C1Cc2cccc(C(=C)OC(=O)c3cnccn3)c21 + [CH3] (methyl radical) | 90.4
C-H: C=C(OC(=O)c1cnccn1)c1cccc2c1C(CC)[CH]2 + [H] (hydrogen atom) | 93.6
C-O: C=[C]c1cccc2c1C(CC)C2 + [O]C(=O)c1cnccn1 | 94.7
C-H: C=C(OC(=O)c1cnccn1)c1cccc2c1C([CH]C)C2 + [H] (hydrogen atom) | 99.3
C-C: C=C(O[C]=O)c1cccc2c1C(CC)C2 + [c]1cnccn1 | 99.8
C-H: [CH2]CC1Cc2cccc(C(=C)OC(=O)c3cnccn3)c21 + [H] (hydrogen atom) | 101.6
C-H: C=C(OC(=O)c1cnc[c]n1)c1cccc2c1C(CC)C2 + [H] (hydrogen atom) | 107.8
C-H: C=C(OC(=O)c1cn[c]cn1)c1cccc2c1C(CC)C2 + [H] (hydrogen atom) | 107.8
C-H: C=C(OC(=O)c1[c]nccn1)c1cccc2c1C(CC)C2 + [H] (hydrogen atom) | 109.2
C-H: C=C(OC(=O)c1cnccn1)c1[c]ccc2c1C(CC)C2 + [H] (hydrogen atom) | 112.2
C-H: C=C(OC(=O)c1cnccn1)c1c[c]cc2c1C(CC)C2 + [H] (hydrogen atom) | 112.3
C-H: C=C(OC(=O)c1cnccn1)c1cc[c]c2c1C(CC)C2 + [H] (hydrogen atom) | 112.9
C-H: [CH]=C(OC(=O)c1cnccn1)c1cccc2c1C(CC)C2 + [H] (hydrogen atom) | 113.7
C-C: C=[C]OC(=O)c1cnccn1 + CCC1Cc2ccc[c]c21 | 119.8